A distorted molecule, calculated positions (Å), displacements from the relaxed shape (Å), forces (eV/Å, ±0.009) and work on the way back, half of force times distance (eV). Atoms in the order of the SMILES, hydrogens last

C=C/C=C/CC#N

atom x y z dx dy dz Fx Fy Fz work
C1 -2.82 0.08 -0.01 -0.01 -0.01 0.07 1.89 2.29 -0.45 0.04
C2 -1.65 0.72 -0.09 -0.02 0.01 0.01 2.75 -2.14 0.21 0.04
C3 -0.23 -0.04 -0.03 0.13 -0.06 -0.02 -9.86 -0.31 0.07 0.63
C4 0.81 0.63 -0.02 -0.01 -0.02 0.01 7.21 4.17 0.33 0.08
C5 2.22 0.04 0.09 0.05 0.06 0.04 -2.43 -2.07 0.77 0.11
C6 2.07 -1.45 0.14 -0.01 0.03 -0.04 1.17 6.86 -0.12 -0.10
N7 1.99 -2.54 0.34 0.00 0.09 0.07 -0.56 -6.10 0.78 0.25
H8 -2.89 -0.92 0.00 -0.02 0.07 0.01 -0.11 -3.30 0.21 0.11
H9 -3.70 0.62 -0.13 0.04 -0.01 0.02 -1.73 1.06 0.05 0.04
H10 -1.56 1.77 -0.14 0.04 -0.02 0.03 -0.13 0.99 -0.12 0.01
H11 -0.40 -1.05 0.11 -0.01 0.01 0.04 0.49 -1.80 0.02 0.01
H12 0.85 1.72 -0.08 0.00 -0.01 0.03 -0.38 -0.52 -0.05 0.00
H13 2.70 0.23 -0.79 -0.06 0.02 0.04 1.51 0.82 -2.11 0.08
H14 2.79 0.41 0.92 0.07 0.05 0.01 0.17 0.04 0.42 -0.01

Sum of the work: 1.28 eV. Energy above the relaxed shape: 1.33 eV